Calculated effects of one substituent (isolated molecules, 298.15 K, ±0.5 kcal/mol)

Addition of bromine to the C=C bond with BrBr

| substituent | molecule | product | reaction enthalpy (kcal/mol) |
| --- | --- | --- | --- |
| 2-thienyl | C#CCC1=CC(c2cccs2)C1 | C#CCC1(Br)CC(c2cccs2)C1Br | -34.4 |
| H | C#CCC1=CCC1 | C#CCC1(Br)CCC1Br | -34.3 |
| hydroxy | C#CCC1=CC(O)C1 | C#CCC1(Br)CC(O)C1Br | -34.1 |
| cyanomethyl | C#CCC1=CC(CC#N)C1 | C#CCC1(Br)CC(CC#N)C1Br | -33.4 |
| difluoromethyl | C#CCC1=CC(C(F)F)C1 | C#CCC1(Br)CC(C(F)F)C1Br | -32.6 |
| chloro | C#CCC1=CC(Cl)C1 | C#CCC1(Br)CC(Cl)C1Br | -32.6 |

Bond dissociation enthalpy

| substituent | molecule | product | bond dissociation enthalpy (kcal/mol) |
| --- | --- | --- | --- |
| dimethylamino | CN(C)c1ccc2c(CO)c[nH]c2c1 | CN(C)c1ccc2c(c1)[N]C=C2CO + [H] | 87.2 |
| amino | Nc1ccc2c(CO)c[nH]c2c1 | Nc1ccc2c(c1)[N]C=C2CO + [H] | 87.7 |
| methoxy | COc1ccc2c(CO)c[nH]c2c1 | COc1ccc2c(c1)[N]C=C2CO + [H] | 89.6 |
| hydroxy | OCc1c[nH]c2cc(O)ccc12 | OCC1=C[N]c2cc(O)ccc21 + [H] | 89.8 |
| vinyl | C=Cc1ccc2c(CO)c[nH]c2c1 | C=Cc1ccc2c(c1)[N]C=C2CO + [H] | 90.2 |
| cyclopropyl | OCc1c[nH]c2cc(C3CC3)ccc12 | OCC1=C[N]c2cc(C3CC3)ccc21 + [H] | 90.4 |
| isopropyl | CC(C)c1ccc2c(CO)c[nH]c2c1 | CC(C)c1ccc2c(c1)[N]C=C2CO + [H] | 91.0 |
| ethyl | CCc1ccc2c(CO)c[nH]c2c1 | CCc1ccc2c(c1)[N]C=C2CO + [H] | 91.1 |
| methyl | Cc1ccc2c(CO)c[nH]c2c1 | Cc1ccc2c(c1)[N]C=C2CO + [H] | 91.1 |
| tert-butyl | CC(C)(C)c1ccc2c(CO)c[nH]c2c1 | CC(C)(C)c1ccc2c(c1)[N]C=C2CO + [H] | 91.4 |
| benzyl | OCc1c[nH]c2cc(Cc3ccccc3)ccc12 | OCC1=C[N]c2cc(Cc3ccccc3)ccc21 + [H] | 91.4 |
| aminomethyl | NCc1ccc2c(CO)c[nH]c2c1 | NCc1ccc2c(c1)[N]C=C2CO + [H] | 91.5 |
| H | OCc1c[nH]c2ccccc12 | OCC1=C[N]c2ccccc21 + [H] | 91.8 |
| methoxycarbonyl | COC(=O)c1ccc2c(CO)c[nH]c2c1 | COC(=O)c1ccc2c(c1)[N]C=C2CO + [H] | 92.9 |
| carbamoyl | NC(=O)c1ccc2c(CO)c[nH]c2c1 | NC(=O)c1ccc2c(c1)[N]C=C2CO + [H] | 93.1 |
| formyl | O=Cc1ccc2c(CO)c[nH]c2c1 | O=Cc1ccc2c(c1)[N]C=C2CO + [H] | 93.2 |
| cyano | N#Cc1ccc2c(CO)c[nH]c2c1 | N#Cc1ccc2c(c1)[N]C=C2CO + [H] | 93.3 |
| trifluoromethyl | OCc1c[nH]c2cc(C(F)(F)F)ccc12 | OCC1=C[N]c2cc(C(F)(F)F)ccc21 + [H] | 93.5 |
| nitro | O=[N+]([O-])c1ccc2c(CO)c[nH]c2c1 | O=[N+]([O-])c1ccc2c(c1)[N]C=C2CO + [H] | 94.0 |
| methylsulfonyl | CS(=O)(=O)c1ccc2c(CO)c[nH]c2c1 | CS(=O)(=O)c1ccc2c(c1)[N]C=C2CO + [H] | 94.0 |

| substituent | molecule | product | bond dissociation enthalpy (kcal/mol) |
| --- | --- | --- | --- |
| tert-butyl | CC(C)(C)c1ccc(CO)nn1 | CC(C)(C)c1c[c]c(CO)nn1 + [H] | 110.9 |
| dimethylamino | CN(C)c1ccc(CO)nn1 | CN(C)c1c[c]c(CO)nn1 + [H] | 111.1 |
| cyclopropyl | OCc1ccc(C2CC2)nn1 | OCc1[c]cc(C2CC2)nn1 + [H] | 111.3 |
| phenyl | OCc1ccc(-c2ccccc2)nn1 | OCc1[c]cc(-c2ccccc2)nn1 + [H] | 111.3 |
| H | OCc1cccnn1 | OCc1[c]ccnn1 + [H] | 111.4 |
| vinyl | C=Cc1ccc(CO)nn1 | C=Cc1c[c]c(CO)nn1 + [H] | 111.5 |
| amino | Nc1ccc(CO)nn1 | Nc1c[c]c(CO)nn1 + [H] | 111.5 |
| ethynyl | C#Cc1ccc(CO)nn1 | C#Cc1c[c]c(CO)nn1 + [H] | 111.6 |
| methylthio | CSc1ccc(CO)nn1 | CSc1c[c]c(CO)nn1 + [H] | 111.7 |
| mercapto | OCc1ccc(S)nn1 | OCc1[c]cc(S)nn1 + [H] | 111.8 |
| bromo | OCc1ccc(Br)nn1 | OCc1[c]cc(Br)nn1 + [H] | 111.8 |
| methoxycarbonyl | COC(=O)c1ccc(CO)nn1 | COC(=O)c1c[c]c(CO)nn1 + [H] | 111.9 |
| chloro | OCc1ccc(Cl)nn1 | OCc1[c]cc(Cl)nn1 + [H] | 111.9 |
| hydroxymethyl | OCc1ccc(CO)nn1 | OCc1[c]cc(CO)nn1 + [H] | 112.0 |
| acetoxy | CC(=O)Oc1ccc(CO)nn1 | CC(=O)Oc1c[c]c(CO)nn1 + [H] | 112.1 |
| carbamoyl | NC(=O)c1ccc(CO)nn1 | NC(=O)c1c[c]c(CO)nn1 + [H] | 112.1 |
| hydroxy | OCc1ccc(O)nn1 | OCc1[c]cc(O)nn1 + [H] | 112.1 |
| fluoro | OCc1ccc(F)nn1 | OCc1[c]cc(F)nn1 + [H] | 112.2 |
| carboxy | O=C(O)c1ccc(CO)nn1 | O=C(O)c1c[c]c(CO)nn1 + [H] | 112.7 |
| nitro | O=[N+]([O-])c1ccc(CO)nn1 | O=[N+]([O-])c1c[c]c(CO)nn1 + [H] | 112.7 |